Computed molecules in contact (gas phase, best geometry found, against the relaxed molecules far apart, ±0.004 eV)

pair: interaction energy (eV)
O=C(CO)CO with chloroform (ClC(Cl)Cl): -0.145
furan (c1ccoc1) with butane (CCCC): -0.120
N-methylacetamide (CNC(C)=O) with chloroform (ClC(Cl)Cl): -0.317
C[SiH2]F with methyl formate (COC=O): -0.172
COC(=O)CCl with thiophene (c1ccsc1): -0.234
dimethyl sulfide (CSC) with butane (CCCC): -0.113

17
O=C(CO)CO and ClC(Cl)Cl, interaction energy -0.145 eV
O -1.3188 -0.7085 -0.4270
C -0.1182 -0.7883 -0.6035
C 0.6109 0.2056 -1.4805
O 1.9889 0.2979 -1.1981
C 0.6659 -1.9146 0.0168
O -0.1681 -2.7824 0.7269
H 0.0982 1.1663 -1.4171
H 0.5193 -0.1508 -2.5080
H 2.0939 0.8538 -0.4226
H 1.2003 -2.4386 -0.7823
H 1.4294 -1.4839 0.6699
H -1.0632 -2.4341 0.6282
Cl 0.3664 1.4258 1.8133
C -1.2478 1.9520 1.3070
Cl -1.1266 3.2979 0.1796
Cl -2.2167 2.3817 2.7032
H -1.7139 1.1200 0.7942

23
c1ccoc1 and CCCC, interaction energy -0.120 eV
C -1.6741 -0.7179 -2.2527
C -1.5383 0.6983 -2.0855
C -0.2073 0.9405 -2.0194
O 0.4979 -0.2157 -2.1333
C -0.4136 -1.2141 -2.2746
H -2.5835 -1.2847 -2.3420
H -2.3229 1.4303 -2.0191
H 0.3749 1.8352 -1.8995
H -0.0123 -2.2045 -2.3797
C -1.0490 1.0656 1.7818
C -0.1763 -0.1261 1.4188
C 1.3007 0.2321 1.3425
C 2.1761 -0.9639 0.9996
H -0.9443 1.8601 1.0418
H -0.7653 1.4754 2.7521
H -2.1029 0.7931 1.8285
H -0.4966 -0.5382 0.4589
H -0.3115 -0.9206 2.1578
H 1.4397 1.0158 0.5929
H 1.6162 0.6600 2.2979
H 2.0608 -1.7533 1.7434
H 1.9010 -1.3749 0.0283
H 3.2304 -0.6926 0.9614

17
CNC(C)=O and ClC(Cl)Cl, interaction energy -0.317 eV
C 0.9006 0.7425 -1.8311
N -0.4621 0.4798 -1.4146
C -0.7447 -0.5354 -0.5719
C -2.1857 -0.6922 -0.1651
O 0.1296 -1.2904 -0.1633
H 1.3458 -0.1680 -2.2239
H 0.8898 1.5031 -2.6058
H 1.5087 1.0861 -0.9955
H -1.1931 1.1117 -1.6784
H -2.2503 -0.5686 0.9138
H -2.5064 -1.7024 -0.4073
H -2.8470 0.0227 -0.6497
Cl 2.7738 0.9615 1.7231
C 1.4648 -0.0812 2.2783
Cl 0.0054 0.8709 2.5667
Cl 1.9354 -0.9491 3.7325
H 1.2353 -0.7910 1.4922